Relaxed molecules: calculated positions (Å); atoms in the order of the SMILES, hydrogens last

atom  x (Å)   y (Å)   z (Å)
C1    -2.011  -0.350  1.268
C2    -2.542  -0.202  0.049
C3    -3.944  -0.308  -0.206
C4    -5.115  -0.384  -0.497
C5    -6.536  -0.481  -0.813
C6    -1.713  0.103   -1.174
O7    -0.320  0.116   -0.912
C8    0.252   -1.110  -0.854
C9    1.516   -1.329  -0.463
C10   2.512   -0.372  0.004
C11   2.285   1.010   0.104
C12   3.279   1.858   0.564
C13   4.525   1.347   0.934
C14   5.549   2.228   1.414
N15   6.376   2.940   1.802
C16   4.769   -0.024  0.838
C17   3.771   -0.865  0.378
H18   -2.641  -0.563  2.117
H19   -0.946  -0.258  1.422
H20   -7.063  0.414   -0.487
H21   -6.686  -0.594  -1.884
H22   -6.982  -1.339  -0.312
H23   -1.962  1.094   -1.551
H24   -1.940  -0.620  -1.963
H25   -0.380  -1.935  -1.161
H26   1.828   -2.364  -0.499
H27   1.328   1.415   -0.182
H28   3.096   2.920   0.640
H29   5.733   -0.418  1.123
H30   3.963   -1.927  0.305

SMILES: C=C(C#CC)CO/C=C\c1ccc(C#N)cc1


atom  x (Å)   y (Å)   z (Å)
C1    -4.719  2.279   -0.451
C2    -3.768  1.216   0.033
O3    -3.883  0.706   1.126
C4    -2.669  0.816   -0.928
C5    -1.561  -0.030  -0.297
C6    -0.686  -0.608  -1.367
C7    0.645   -0.521  -1.375
C8    1.452   0.134   -0.292
C9    2.393   -0.875  0.441
C10   3.330   -1.530  -0.575
C11   1.582   -1.954  1.152
C12   3.247   -0.124  1.462
C13   0.563   0.876   0.663
C14   -0.768  0.785   0.680
H15   -5.560  2.365   0.229
H16   -4.190  3.232   -0.500
H17   -5.067  2.054   -1.460
H18   -3.154  0.261   -1.740
H19   -2.250  1.715   -1.388
H20   -2.059  -0.841  0.245
H21   -1.188  -1.111  -2.188
H22   1.188   -0.949  -2.207
H23   2.127   0.859   -0.765
H24   3.877   -0.777  -1.146
H25   2.790   -2.166  -1.275
H26   4.059   -2.154  -0.057
H27   2.251   -2.648  1.664
H28   0.978   -2.522  0.444
H29   0.913   -1.517  1.893
H30   3.982   -0.799  1.901
H31   3.787   0.701   0.990
H32   2.645   0.281   2.274
H33   1.047   1.516   1.390
H34   -1.332  1.330   1.426

SMILES: CC(=O)C[C@H]1C=C[C@H](C(C)(C)C)C=C1


atom  x (Å)   y (Å)   z (Å)
C1    0.862   4.976   -3.274
C2    1.136   3.911   -2.523
C3    0.831   2.495   -2.919
C4    -0.157  1.862   -1.987
C5    0.101   0.795   -1.216
C6    -0.861  0.207   -0.310
C7    -0.601  -0.861  0.471
C8    -1.577  -1.436  1.373
C9    -1.378  -2.486  2.186
C10   -0.099  -3.252  2.303
C11   0.083   -3.874  3.662
O12   -0.739  -3.933  4.536
O13   1.319   -4.401  3.790
H14   1.091   5.976   -2.939
H15   0.402   4.869   -4.249
H16   1.591   4.047   -1.548
H17   1.749   1.903   -2.918
H18   0.437   2.492   -3.938
H19   -1.138  2.327   -1.931
H20   1.083   0.333   -1.264
H21   -1.845  0.663   -0.268
H22   0.385   -1.310  0.418
H23   -2.553  -0.966  1.380
H24   -2.189  -2.825  2.817
H25   -0.063  -4.078  1.585
H26   0.778   -2.640  2.096
H27   1.353   -4.798  4.669

SMILES: C=CC/C=C/C=C/C=C\CC(=O)O